# Calculated acidities of O=CCC=Cc1cccc(C2CC2)c1 (isolated molecules, 298.15 K, from a machine-learned potential, ±2 kJ/mol)

ion formed: atom, deprotonation enthalpy (kJ/mol)
O=C[CH-]C=Cc1cccc(C2CC2)c1: C, 1424